## Computed proton affinities (isolated molecules, 298.15 K, ±3 kJ/mol)

### CC(=O)CSSCC(F)F

ion formed           atom  proton affinity (kJ/mol)
CC(=[OH+])CSSCC(F)F  O     857
CC(=O)CS[SH+]CC(F)F  S     811
CC(=O)C[SH+]SCC(F)F  S     808

### CC(=O)Nc1ccc2c(c1)C(N)NC(C(O)c1ncon1)C2

ion formed                                    atom  proton affinity (kJ/mol)
CC(=O)Nc1ccc2c(c1)C(N)[NH2+]C(C(O)c1ncon1)C2  N     995
CC(=O)Nc1ccc2c(c1)C([NH3+])NC(C(O)c1ncon1)C2  N     965
CC(=[OH+])Nc1ccc2c(c1)C(N)NC(C(O)c1ncon1)C2   O     917
CC(=O)Nc1ccc2c(c1)C(N)NC(C(O)c1noc[nH+]1)C2   N     911